Distorted molecules, calculated positions (Å) and forces (eV/Å, ±0.009). Atoms in the order of the SMILES, hydrogens last

N#CC[C@H]1CC[C@@H](CN)CC1

Energy above the relaxed shape: 2.044 eV

atom	x (Å)	y (Å)	z (Å)	Fx (eV/Å)	Fy (eV/Å)	Fz (eV/Å)
N1	-3.784	2.946	-0.980	2.469	-3.077	-1.174
C2	-3.075	2.049	-1.337	-2.289	2.566	0.830
C3	-2.186	0.939	-1.778	0.584	4.417	-2.613
C4	-1.039	0.775	-0.914	1.986	-4.174	2.207
C5	-1.437	0.207	0.540	-1.747	-1.682	-5.761
C6	-0.306	0.106	1.398	2.320	3.775	2.231
C7	1.070	-0.164	0.750	-3.603	-1.369	-1.997
C8	1.940	-0.802	1.709	3.236	-2.573	0.118
N9	3.324	-0.999	1.101	-0.126	3.856	-0.495
C10	0.661	-1.111	-0.484	4.297	1.028	0.193
C11	-0.065	-0.322	-1.578	-2.210	-0.331	0.987
H12	-1.815	1.196	-2.854	-0.696	-0.181	1.672
H13	-2.719	0.086	-1.905	-1.708	-2.640	-0.044
H14	-0.447	1.608	-0.674	0.452	1.613	-0.331
H15	-2.256	0.802	0.739	-1.395	1.520	1.730
H16	-1.953	-0.771	0.298	0.772	0.523	0.381
H17	-0.498	-0.602	2.133	-0.094	-1.421	1.485
H18	-0.242	1.117	1.960	0.097	-1.419	-0.512
H19	1.533	0.737	0.396	0.137	0.509	-0.342
H20	1.991	-0.250	2.613	0.000	0.711	1.009
H21	1.742	-1.853	1.991	-0.942	0.532	-0.208
H22	3.928	-1.415	1.766	0.485	-0.765	0.865
H23	3.760	0.008	1.045	-0.995	-2.341	-0.165
H24	0.158	-1.982	-0.058	-0.217	0.197	-0.369
H25	1.720	-1.439	-0.850	-1.998	0.048	0.262
H26	-0.718	-1.080	-2.119	0.752	1.084	0.204
H27	0.557	0.233	-2.270	0.435	-0.408	-0.163

Bond to hydrogen, length, relaxed length, force on H away from its neighbour:
C3–H12 1.167 1.090 -1.803
C3–H13 1.014 1.091 3.125
C4–H14 1.050 1.093 1.459
C5–H15 1.032 1.091 2.318
C5–H16 1.132 1.094 -0.885
C6–H17 1.038 1.094 2.037
C6–H18 1.158 1.092 -1.481
C7–H19 1.073 1.097 0.599
C8–H20 1.060 1.097 1.230
C8–H21 1.106 1.092 -0.390
N9–H22 0.990 1.010 1.198
N9–H23 1.099 1.011 -2.532
C10–H24 1.092 1.094 -0.201
C10–H25 1.167 1.090 -1.908
C11–H26 1.137 1.094 -1.251
C11–H27 1.083 1.092 0.145

C#CC/C=C/S[C@@H](C=C)P(C)C

Energy above the relaxed shape: 7.354 eV

atom	x (Å)	y (Å)	z (Å)	Fx (eV/Å)	Fy (eV/Å)	Fz (eV/Å)
C1	-4.694	2.409	0.709	-10.358	29.341	11.250
C2	-4.397	1.470	0.410	10.155	-27.355	-12.714
C3	-3.862	0.417	-0.531	-3.059	-4.622	6.271
C4	-2.562	0.413	-1.066	-6.437	11.176	-4.296
C5	-1.660	-0.336	-0.900	10.950	-3.738	-0.821
S6	0.028	-0.169	-1.592	-0.587	0.662	-0.898
C7	1.183	-0.498	-0.224	-1.167	-3.737	-1.066
C8	1.043	-2.036	0.116	0.036	1.187	-1.608
C9	0.521	-2.433	1.270	1.259	5.171	-3.726
P10	2.854	-0.164	-0.788	0.549	0.508	-1.833
C11	3.775	-0.481	0.694	-7.101	-1.137	3.607
C12	2.899	1.647	-0.780	-5.684	0.863	1.789
H13	-5.129	3.338	1.171	1.009	-1.658	-0.998
H14	-3.860	-0.581	0.369	-0.066	2.118	-2.731
H15	-4.515	0.036	-1.300	-0.967	0.475	0.084
H16	-2.482	1.351	-1.775	0.461	-1.747	1.084
H17	-1.607	-1.081	-0.280	-0.432	-4.256	3.519
H18	0.920	0.003	0.638	-0.551	1.484	1.842
H19	1.253	-2.769	-0.712	0.023	0.926	0.933
H20	0.352	-1.762	1.996	-0.854	2.291	2.503
H21	0.579	-3.339	1.484	-0.218	-7.943	1.880
H22	3.130	-0.057	1.640	1.819	-0.064	-2.000
H23	3.546	-1.513	0.953	1.269	-0.487	-0.337
H24	4.689	-0.125	0.632	4.472	1.148	0.107
H25	2.421	2.143	0.177	0.978	-1.303	-1.122
H26	3.821	2.031	-0.830	3.518	1.303	-0.627
H27	2.188	2.107	-1.509	0.985	-0.607	-0.093

Bond to hydrogen, length, relaxed length, force on H away from its neighbour:
C1–H13 1.125 1.062 -2.169
C3–H14 1.344 1.090 -3.402
C3–H15 1.078 1.092 0.358
C4–H16 1.179 1.083 -2.011
C5–H17 0.971 1.085 5.491
C7–H18 1.031 1.094 2.401
C8–H19 1.126 1.085 -1.285
C9–H20 1.003 1.082 3.489
C9–H21 0.933 1.080 8.133
C11–H22 1.221 1.091 -2.533
C11–H23 1.088 1.088 0.115
C11–H24 0.983 1.089 4.568
C12–H25 1.179 1.091 -1.855
C12–H26 1.000 1.090 3.775
C12–H27 1.117 1.089 -0.816

CC(C)(C)[C@@H]1CC[C@@H](CCl)C1

Energy above the relaxed shape: 0.499 eV

atom	x (Å)	y (Å)	z (Å)	Fx (eV/Å)	Fy (eV/Å)	Fz (eV/Å)
C1	-1.894	-0.976	1.259	1.853	-0.605	0.563
C2	-0.830	-1.394	0.157	-0.476	2.279	1.964
C3	-0.157	-2.661	0.600	0.369	-0.933	0.020
C4	-1.599	-1.617	-1.093	-0.221	0.315	-1.151
C5	0.258	-0.232	-0.050	-3.102	-1.822	1.048
C6	1.036	0.153	1.178	-0.072	-0.047	0.406
C7	1.757	1.357	0.681	2.427	0.565	-1.239
C8	0.746	2.081	-0.217	0.333	1.616	0.337
C9	1.370	2.798	-1.407	0.311	0.272	-0.229
Cl10	2.106	1.658	-2.578	0.080	-0.252	-0.160
C11	-0.319	1.061	-0.583	0.904	-0.026	0.180
H12	-1.409	-0.862	2.262	-0.323	-0.108	-0.791
H13	-2.413	-0.057	1.054	-0.229	0.332	-0.331
H14	-2.600	-1.787	1.350	-0.392	-0.164	0.015
H15	0.579	-2.978	-0.161	-0.227	0.022	0.306
H16	0.374	-2.551	1.555	-0.152	0.036	-0.245
H17	-0.889	-3.487	0.722	0.369	0.466	-0.095
H18	-2.287	-2.445	-0.966	-0.115	-0.236	-0.115
H19	-0.913	-1.828	-1.911	-0.014	-0.253	-0.234
H20	-2.185	-0.742	-1.406	0.142	-0.170	0.235
H21	0.863	-0.664	-0.784	1.550	-0.394	-1.131
H22	0.396	0.467	1.999	-0.386	-0.175	0.045
H23	1.681	-0.628	1.554	0.240	-0.179	0.027
H24	2.614	0.995	-0.013	-1.116	0.633	1.172
H25	2.193	2.028	1.451	-0.245	-0.501	-0.448
H26	0.303	2.915	0.358	0.009	-0.304	-0.086
H27	0.614	3.329	-1.999	0.234	-0.013	0.344
H28	2.208	3.477	-1.148	-0.737	-0.335	0.087
H29	-1.248	1.311	-0.126	-0.739	0.107	0.377
H30	-0.448	1.034	-1.639	-0.273	-0.124	-0.872

Bond to hydrogen, length, relaxed length, force on H away from its neighbour:
C1–H12 1.120 1.090 -0.859
C1–H13 1.075 1.090 0.457
C1–H14 1.079 1.090 0.381
C3–H15 1.105 1.090 -0.368
C3–H16 1.098 1.090 -0.283
C3–H17 1.110 1.091 -0.600
C4–H18 1.084 1.091 0.240
C4–H19 1.088 1.091 0.216
C4–H20 1.099 1.089 -0.278
C5–H21 1.045 1.097 1.855
C6–H22 1.087 1.093 0.211
C6–H23 1.080 1.089 0.282
C7–H24 1.161 1.092 -1.722
C7–H25 1.111 1.090 -0.710
C8–H26 1.106 1.094 -0.278
C9–H27 1.097 1.087 -0.353
C9–H28 1.109 1.088 -0.742
C11–H29 1.065 1.090 0.831
C11–H30 1.064 1.090 0.902